Calculated enthalpies of homolysis (gas phase, 298.15 K, ±0.6 kcal/mol)

COC(=O)c1nc2ccc(C(C)(C)C)cc2[nH]1:

bond	radicals formed	enthalpy of homolysis (kcal/mol)
C-H	COC(=O)c1nc2[c]cc(C(C)(C)C)cc2[nH]1 + [H]	114.4
C-H	COC(=O)c1nc2ccc(C(C)(C)C)[c]c2[nH]1 + [H]	112.5
C-H	COC(=O)c1nc2c[c]c(C(C)(C)C)cc2[nH]1 + [H]	111.7
C-C	CO[C]=O + CC(C)(C)c1ccc2n[c][nH]c2c1	110.4
N-H	COC(=O)C1=Nc2ccc(C(C)(C)C)cc2[N]1 + [H]	103.7
C-H	[CH2]C(C)(C)c1ccc2nc(C(=O)OC)[nH]c2c1 + [H]	102.4
C-O	C[O] + CC(C)(C)c1ccc2nc([C]=O)[nH]c2c1	101.7
C-H	[CH2]OC(=O)c1nc2ccc(C(C)(C)C)cc2[nH]1 + [H]	99.4
C-C	COC(=O)c1nc2cc[c]cc2[nH]1 + C[C](C)C	98.8
C-O	[CH3] + CC(C)(C)c1ccc2nc(C([O])=O)[nH]c2c1	90.0
C-C	COC(=O)c1nc2ccc([C](C)C)cc2[nH]1 + [CH3]	75.5

COC(=O)c1nc2ccc(C(C)=O)cc2[nH]1:

bond	radicals formed	enthalpy of homolysis (kcal/mol)
C-H	COC(=O)c1nc2[c]cc(C(C)=O)cc2[nH]1 + [H]	115.0
C-H	COC(=O)c1nc2ccc(C(C)=O)[c]c2[nH]1 + [H]	113.2
C-H	COC(=O)c1nc2c[c]c(C(C)=O)cc2[nH]1 + [H]	112.3
C-C	CO[C]=O + CC(=O)c1ccc2n[c][nH]c2c1	109.9
N-H	COC(=O)C1=Nc2ccc(C(C)=O)cc2[N]1 + [H]	105.7
C-O	C[O] + CC(=O)c1ccc2nc([C]=O)[nH]c2c1	102.3
C-H	[CH2]OC(=O)c1nc2ccc(C(C)=O)cc2[nH]1 + [H]	99.6
C-C	COC(=O)c1nc2cc[c]cc2[nH]1 + C[C]=O	98.7
C-H	[CH2]C(=O)c1ccc2nc(C(=O)OC)[nH]c2c1 + [H]	96.7
C-O	[CH3] + CC(=O)c1ccc2nc(C([O])=O)[nH]c2c1	90.7
C-C	COC(=O)c1nc2ccc([C]=O)cc2[nH]1 + [CH3]	85.0

COC(=O)c1nc2ccc(C(C)C)cc2[nH]1:

bond	radicals formed	enthalpy of homolysis (kcal/mol)
C-H	COC(=O)c1nc2[c]cc(C(C)C)cc2[nH]1 + [H]	114.5
C-H	COC(=O)c1nc2ccc(C(C)C)[c]c2[nH]1 + [H]	113.5
C-H	COC(=O)c1nc2c[c]c(C(C)C)cc2[nH]1 + [H]	112.4
C-C	CO[C]=O + CC(C)c1ccc2n[c][nH]c2c1	110.4
N-H	COC(=O)C1=Nc2ccc(C(C)C)cc2[N]1 + [H]	103.4
C-O	C[O] + CC(C)c1ccc2nc([C]=O)[nH]c2c1	101.7
C-H	[CH2]C(C)c1ccc2nc(C(=O)OC)[nH]c2c1 + [H]	101.6
C-C	COC(=O)c1nc2cc[c]cc2[nH]1 + C[CH]C	101.2
C-H	[CH2]OC(=O)c1nc2ccc(C(C)C)cc2[nH]1 + [H]	99.7
C-O	[CH3] + CC(C)c1ccc2nc(C([O])=O)[nH]c2c1	90.0
C-H	COC(=O)c1nc2ccc([C](C)C)cc2[nH]1 + [H]	86.4
C-C	C[CH]c1ccc2nc(C(=O)OC)[nH]c2c1 + [CH3]	75.6

COC(=O)c1nc2ccc(C(F)(F)F)cc2[nH]1:

bond	radicals formed	enthalpy of homolysis (kcal/mol)
C-F	COC(=O)c1nc2ccc([C](F)F)cc2[nH]1 + [F]	118.9
C-H	COC(=O)c1nc2[c]cc(C(F)(F)F)cc2[nH]1 + [H]	115.4
C-H	COC(=O)c1nc2ccc(C(F)(F)F)[c]c2[nH]1 + [H]	115.3
C-H	COC(=O)c1nc2c[c]c(C(F)(F)F)cc2[nH]1 + [H]	114.6
C-C	COC(=O)c1nc2cc[c]cc2[nH]1 + F[C](F)F	111.0
C-C	CO[C]=O + FC(F)(F)c1ccc2n[c][nH]c2c1	110.2
N-H	COC(=O)C1=Nc2ccc(C(F)(F)F)cc2[N]1 + [H]	107.0
C-O	C[O] + O=[C]c1nc2ccc(C(F)(F)F)cc2[nH]1	102.5
C-H	[CH2]OC(=O)c1nc2ccc(C(F)(F)F)cc2[nH]1 + [H]	99.7
C-O	[CH3] + [O]C(=O)c1nc2ccc(C(F)(F)F)cc2[nH]1	91.1